Bracelet cut from silicon carbide, C42H106Si41, heated, 1.5 ps at each temperature, calculated

| temperature (K) | bonds left from before heating | pieces | outcome |
| --- | --- | --- | --- |
| 300 | 100% | 1 | holds its shape |
| 700 | 100% | 1 | holds its shape |
| 1100 | 100% | 1 | holds its shape |
| 1600 | 100% | 1 | holds its shape |
| 2200 | 100% | 1 | holds its shape |


Ladder cut from lithium fluoride, Li21F21, heated, 1.5 ps at each temperature

| temperature (K) | bonds left from before heating | pieces | outcome |
| --- | --- | --- | --- |
| 300 | 97% | 1 | bends but holds |
| 700 | 81% | 1 | rearranges |
| 1100 | 77% | 1 | rearranges |
| 1600 | 54% | 1 | loses its order |
| 2200 | 32% | 1 | loses its order |


Wagon cut from zinc oxide, Zn17O17, heated, 1.5 ps at each temperature

temperature (K),bonds left from before heating,pieces,outcome
300,94%,1,bends but holds
700,88%,1,bends but holds
1100,83%,1,rearranges
1600,73%,2,loses a piece
2200,69%,2,loses its order and sheds a piece

Pieces at the end of 1600 K: Zn16O17 and Zn

Relaxed (Å):
O -3.55 -4.36 -0.32
O -4.29 -3.90 0.96
O -3.46 -1.30 -0.62
Zn -2.65 -4.75 1.51
Zn -2.67 -2.86 -1.22
Zn -4.02 -1.96 1.07
Zn -2.24 0.22 -0.71
O -1.18 -5.91 0.90
O -0.86 -3.43 -1.55
O -1.23 -3.45 1.76
O -3.37 -1.24 2.65
O -2.15 1.41 0.74
Zn -0.55 -4.19 0.14
Zn -1.39 -1.78 2.54
Zn -2.68 0.46 2.24
O -0.78 -0.05 2.73
Zn -0.23 1.05 1.30
O -0.80 -0.09 -1.84
O 1.14 1.56 0.22
O 2.04 4.95 -0.01
Zn -0.02 -4.45 -3.16
Zn -0.01 -1.71 -2.31
Zn 1.61 3.24 -0.44
Zn 3.07 5.87 -3.96
O 0.65 -2.84 -3.87
O 1.88 -0.95 -2.08
O 1.59 2.46 -2.29
O 2.79 4.41 -4.93
O 3.19 7.01 -2.62
Zn 2.24 -1.91 -3.57
Zn 4.22 -1.83 -5.07
Zn 1.02 0.74 -1.57
Zn 2.14 3.30 -3.72
Zn 2.61 6.05 -1.23